Electron affinities of radicals (calculated, gas phase, 298.15 K, from a machine-learned potential, ±2 kJ/mol):

{"radical": "CCC([O])C(O)P(C)C", "anion": "CCC([O-])C(O)P(C)C", "electron_affinity_kj_per_mol": 273}
{"radical": "CCC(O)C([O])P(C)C", "anion": "CCC(O)C([O-])P(C)C", "electron_affinity_kj_per_mol": 236}
{"radical": "CCC([O])C(O)SC", "anion": "CCC([O-])C(O)SC", "electron_affinity_kj_per_mol": 278}
{"radical": "CCCC([O])CO", "anion": "CCCC([O-])CO", "electron_affinity_kj_per_mol": 243}
{"radical": "CCCC(O)C[O]", "anion": "CCCC(O)C[O-]", "electron_affinity_kj_per_mol": 232}
{"radical": "CN(C)C([O])C(O)CF", "anion": "CN(C)C([O-])C(O)CF", "electron_affinity_kj_per_mol": 283}
{"radical": "CN(C)C(O)C([O])CF", "anion": "CN(C)C(O)C([O-])CF", "electron_affinity_kj_per_mol": 292}
{"radical": "CN(C)C([O])C(O)CO", "anion": "CN(C)C([O-])C(O)CO", "electron_affinity_kj_per_mol": 285}
{"radical": "CN(C)C(O)C([O])CO", "anion": "CN(C)C(O)C([O-])CO", "electron_affinity_kj_per_mol": 260}
{"radical": "CN(C)CC([O])C(O)P(C)C", "anion": "CN(C)CC([O-])C(O)P(C)C", "electron_affinity_kj_per_mol": 267}
{"radical": "CN(C)CC(O)C([O])P(C)C", "anion": "CN(C)CC(O)C([O-])P(C)C", "electron_affinity_kj_per_mol": 243}
{"radical": "CN(C)CC([O])CO", "anion": "CN(C)CC([O-])CO", "electron_affinity_kj_per_mol": 242}
{"radical": "CN(C)CC(O)C[O]", "anion": "CN(C)CC(O)C[O-]", "electron_affinity_kj_per_mol": 235}
{"radical": "COC(=O)[C](O)C(O)CC(=O)O", "anion": "COC(=O)[C-](O)C(O)CC(=O)O", "electron_affinity_kj_per_mol": 211}
{"radical": "COC(=O)C(O)C(O)[CH]C(=O)O", "anion": "COC(=O)C(O)C(O)[CH-]C(=O)O", "electron_affinity_kj_per_mol": 238}
{"radical": "COC(=O)C(O)C(O)CC([O])=O", "anion": "COC(=O)C(O)C(O)CC(=O)[O-]", "electron_affinity_kj_per_mol": 396}